Computed conformers (gas phase, atoms numbered as in the SMILES, hydrogens last, ±0.1 kcal/mol)

C[C@H]1CC[C@@](C)(OC(F)(F)F)CC[C@H]2COCC[C@H]21

{"conformer": "1", "shape": "C4-C5-O7-C8 -86°; C5-O7-C8-F9 -73°; C13 on C14 axial; C2 on C19 equatorial", "delta_e_kcal_per_mol": 0.00}
{"conformer": "2", "shape": "C4-C5-O7-C8 163°; C5-O7-C8-F9 -76°; C13 on C14 axial; C2 on C19 equatorial", "delta_e_kcal_per_mol": 0.06}
{"conformer": "3", "shape": "C4-C5-O7-C8 52°; C5-O7-C8-F9 56°; C13 on C14 axial; C2 on C19 equatorial", "delta_e_kcal_per_mol": 1.25}
{"conformer": "4", "shape": "C4-C5-O7-C8 -77°; C5-O7-C8-F9 168°", "delta_e_kcal_per_mol": 2.39}
{"conformer": "5", "shape": "C4-C5-O7-C8 175°; C5-O7-C8-F9 -73°", "delta_e_kcal_per_mol": 2.62}

CC(C)[C@]1(/C=C/[C@H]2CC[C@H](C)C2)CCC[C@@H]2CC[C@H]3CCO[C@H]3[C@@H]21

{"conformer": "1", "shape": "C1-C2-C4-C5 -51°; C2-C4-C5-C6 -98°; C5-C6-C7-C8 120°", "delta_e_kcal_per_mol": 0.00}
{"conformer": "2", "shape": "C1-C2-C4-C5 -51°; C2-C4-C5-C6 -98°; C5-C6-C7-C8 -126°", "delta_e_kcal_per_mol": 0.87}
{"conformer": "3", "shape": "C1-C2-C4-C5 -51°; C2-C4-C5-C6 -97°; C5-C6-C7-C8 -121°", "delta_e_kcal_per_mol": 0.87}
{"conformer": "4", "shape": "C1-C2-C4-C5 -75°; C2-C4-C5-C6 95°; C5-C6-C7-C8 119°", "delta_e_kcal_per_mol": 3.11}
{"conformer": "5", "shape": "C1-C2-C4-C5 68°; C2-C4-C5-C6 -111°; C5-C6-C7-C8 119°", "delta_e_kcal_per_mol": 5.29}

CC(C)[C@]1(/C=C/[C@@H]2CC[C@H](C)C2)CCC[C@H]2CC[C@H]3CCO[C@@H]3[C@@H]21

{"conformer": "1", "shape": "C1-C2-C4-C5 75°; C2-C4-C5-C6 -120°; C5-C6-C7-C8 -127°", "delta_e_kcal_per_mol": 0.00}
{"conformer": "2", "shape": "C1-C2-C4-C5 75°; C2-C4-C5-C6 -114°; C5-C6-C7-C8 -7°", "delta_e_kcal_per_mol": 0.70}
{"conformer": "3", "shape": "C1-C2-C4-C5 75°; C2-C4-C5-C6 -114°; C5-C6-C7-C8 -5°", "delta_e_kcal_per_mol": 0.71}
{"conformer": "4", "shape": "C1-C2-C4-C5 -155°; C2-C4-C5-C6 -118°; C5-C6-C7-C8 -123°", "delta_e_kcal_per_mol": 1.18}
{"conformer": "5", "shape": "C1-C2-C4-C5 78°; C2-C4-C5-C6 -112°; C5-C6-C7-C8 1°", "delta_e_kcal_per_mol": 2.16}

C[C@H]1CC[C@H](/C=N/c2cnc[nH]2)C[C@H]1C(=O)c1cccnn1

{"conformer": "1", "shape": "C4-C5-C6-N7 10°; C6-N7-C8-C9 -21°; C13-C14-C15-O16 18°; C14-C15-C17-C18 -173°; C1 on C2 axial; C6 on C5 axial; C15 on C14 equatorial", "delta_e_kcal_per_mol": 0.00}
{"conformer": "2", "shape": "C4-C5-C6-N7 9°; C6-N7-C8-C9 1°; C13-C14-C15-O16 18°; C14-C15-C17-C18 -174°; C1 on C2 axial; C6 on C5 axial; C15 on C14 equatorial", "delta_e_kcal_per_mol": 0.12}
{"conformer": "3", "shape": "C4-C5-C6-N7 4°; C6-N7-C8-C9 29°; C13-C14-C15-O16 110°; C14-C15-C17-C18 175°; C1 on C2 axial; C6 on C5 axial; C15 on C14 equatorial", "delta_e_kcal_per_mol": 0.65}

C[C@H]1CC[C@H](/C=N\c2cnc[nH]2)C[C@H]1C(=O)c1cccnn1

{"conformer": "1", "shape": "C4-C5-C6-N7 83°; C6-N7-C8-C9 -11°; C13-C14-C15-O16 19°; C14-C15-C17-C18 -172°; C1 on C2 axial; C6 on C5 axial; C15 on C14 equatorial", "delta_e_kcal_per_mol": 0.00}
{"conformer": "2", "shape": "C4-C5-C6-N7 140°; C6-N7-C8-C9 29°; C13-C14-C15-O16 -125°; C14-C15-C17-C18 -143°; C1 on C2 equatorial; C6 on C5 equatorial; C15 on C14 axial", "delta_e_kcal_per_mol": 2.49}
{"conformer": "3", "shape": "C4-C5-C6-N7 -136°; C6-N7-C8-C9 -60°; C13-C14-C15-O16 37°; C14-C15-C17-C18 172°; C1 on C2 axial; C6 on C5 axial; C15 on C14 equatorial", "delta_e_kcal_per_mol": 3.02}

C[C@H]1CC[C@H](/C=N\c2cnc[nH]2)C[C@@H]1C(=O)c1cccnn1

{"conformer": "1", "shape": "C4-C5-C6-N7 146°; C6-N7-C8-C9 24°; C13-C14-C15-O16 -97°; C14-C15-C17-C18 -176°; C1 on C2 equatorial; C6 on C5 equatorial; C15 on C14 equatorial", "delta_e_kcal_per_mol": 0.00}
{"conformer": "2", "shape": "C4-C5-C6-N7 150°; C6-N7-C8-C9 16°; C13-C14-C15-O16 -53°; C14-C15-C17-C18 -175°; C1 on C2 equatorial; C6 on C5 equatorial; C15 on C14 equatorial", "delta_e_kcal_per_mol": 0.79}
{"conformer": "3", "shape": "C4-C5-C6-N7 150°; C6-N7-C8-C9 16°; C13-C14-C15-O16 -50°; C14-C15-C17-C18 178°; C1 on C2 equatorial; C6 on C5 equatorial; C15 on C14 equatorial", "delta_e_kcal_per_mol": 0.81}
{"conformer": "4", "shape": "C4-C5-C6-N7 163°; C6-N7-C8-C9 -4°; C13-C14-C15-O16 -80°; C14-C15-C17-C18 -33°; C1 on C2 equatorial; C6 on C5 equatorial; C15 on C14 equatorial", "delta_e_kcal_per_mol": 5.95}
{"conformer": "5", "shape": "C4-C5-C6-N7 0°; C6-N7-C8-C9 69°; C13-C14-C15-O16 -95°; C14-C15-C17-C18 180°; C1 on C2 equatorial; C6 on C5 equatorial; C15 on C14 equatorial", "delta_e_kcal_per_mol": 7.51}